Computed forces (±0.009 eV/Å), one bond to hydrogen stretched or pressed. Atoms in the order of the SMILES, hydrogens last

molecule,bond,relaxed length (Å),length (Å),"force on H, away from its neighbour (eV/Å)",energy above the relaxed shape (eV)
Cc1ccc(CO/C=C\CCO)cc1,O12–H28,0.95,1.15,-4.86,0.59
C=C(CO/C=C/c1ccc([N+](=O)[O-])cc1)C(N)=O,N17–H29,1.00,1.30,-5.62,1.15